**Isomers (computed, isolated molecules, 298.15 K)**

**C5H8F3NO2 (±0.2 kcal/mol)**

isomer: enthalpy above the lowest of these (kcal/mol)
NC/C=C/[C@H](O)OC(F)(F)F: 1.1
NC/C=C\[C@H](O)OC(F)(F)F: 0.0

**C8H12O3S (±0.2 kcal/mol)**

CC(=O)C/C=C\C(=O)C[S@](C)=O: 0.9
CC(=O)C/C=C/C(=O)C[S@](C)=O: 0.0

**C11H13N3O4S3 (±0.9 kcal/mol)**

C#C[C@H](C(=O)O[C@@]1(S(C)(=O)=O)CCCCS1)c1nnns1: 35.7
O=C(O)[C@H]1CSC[C@H]2[C@H]([N+](=O)[O-])CC[C@]21Sc1ncsn1: 0.0

**C10H11NO2 (±0.2 kcal/mol)**

N/C=C/[C@H](C=O)Oc1ccccc1: 2.6
N/C=C\[C@H](C=O)Oc1ccccc1: 0.0

**C11H19ClN2O4S (±0.3 kcal/mol)**

CC(=O)CO[C@H]1C[C@H]2CCN[C@H](S(N)(=O)=O)[C@]2(Cl)C1: 2.2
CC(=O)CO[C@H]1C[C@H]2CCN[C@@H](S(N)(=O)=O)[C@]2(Cl)C1: 2.2
CC(=O)CO[C@H]1C[C@@H]2CCN[C@H](S(N)(=O)=O)[C@@]2(Cl)C1: 0.9
CC(=O)CO[C@H]1C[C@H]2CCN[C@H](S(N)(=O)=O)[C@@]2(Cl)C1: 0.0

**C6H6F3N (±0.2 kcal/mol)**

C#CC/C=N\CC(F)(F)F: 3.7
C#CC/C=N/CC(F)(F)F: 0.0

**C11H13NO2 (±0.2 kcal/mol)**

COc1ccc(C/N=C\[C@H]2CO2)cc1: 3.7
COc1ccc(C/N=C/[C@H]2CO2)cc1: 0.0

**C13H17N3O3S (±0.3 kcal/mol)**

C=C[C@H]1SCC[C@H]2[C@H]([N+](=O)[O-])C[C@H](C=O)N[C@@]12C#CN: 6.1
C=C[C@H]1SCC[C@@H]2[C@H]([N+](=O)[O-])C[C@H](C=O)N[C@]12C#CN: 5.3
C=C[C@H]1SCC[C@H]2[C@@H]([N+](=O)[O-])C[C@H](C=O)N[C@]12C#CN: 2.5
C=C[C@H]1SCC[C@H]2[C@H]([N+](=O)[O-])C[C@@H](C=O)N[C@]12C#CN: 0.0